## Enthalpies of isomers, calculated (isolated molecules, 298.15 K)

### C6H7NO2S (±0.8 kJ/mol)

| isomer | relative enthalpy (kJ/mol) |
| --- | --- |
| Cc1ccoc1/C(S)=N/O | 0.0 |
| Cc1ccoc1/C(S)=N\O | 20.8 |

### C12H12F4O2 (±3 kJ/mol)

| isomer | relative enthalpy (kJ/mol) |
| --- | --- |
| C[C@H](CC(F)(F)F)OC(=O)Cc1ccc(F)cc1 | 0.0 |
| CC(=O)O[C@H](CF)Cc1ccc(C(F)(F)F)cc1 | 8.5 |
| CC(=O)O[C@H](CCF)c1ccc(C(F)(F)F)cc1 | 11.2 |